Computed deprotonation enthalpies (isolated molecules, 298.15 K, ±2 kJ/mol)

C=C(C)CC(=O)N=[N+]=[N-]

ion formed: atom; deprotonation enthalpy (kJ/mol)
C=C(C)[CH-]C(=O)N=[N+]=[N-]: C; 1440

CC(=O)CC(=O)N=[N+]=[N-]

CC(=O)[CH-]C(=O)N=[N+]=[N-]: C; 1383
[CH2-]C(=O)CC(=O)N=[N+]=[N-]: C; 1491

CC(=O)N=[N+]=[N-]

[CH2-]C(=O)N=[N+]=[N-]: C; 1495

CCCC(=O)N=[N+]=[N-]

CC[CH-]C(=O)N=[N+]=[N-]: C; 1491

CN(C)CC(=O)N=[N+]=[N-]

CN(C)[CH-]C(=O)N=[N+]=[N-]: C; 1483

CSCC(=O)N=[N+]=[N-]

CS[CH-]C(=O)N=[N+]=[N-]: C; 1448

N#CCC(=O)N=[N+]=[N-]

N#C[CH-]C(=O)N=[N+]=[N-]: C; 1371

N#CCCC(=O)N=[N+]=[N-]

N#CC[CH-]C(=O)N=[N+]=[N-]: C; 1440
N#C[CH-]CC(=O)N=[N+]=[N-]: C; 1516